Enthalpies of homolysis (computed, isolated molecules, 298.15 K, from a machine-learned potential, ±2 kJ/mol):

CSCc1cccs1:

bond: radicals formed | enthalpy of homolysis (kJ/mol)
- C-S: [CH3] + [S]Cc1cccs1 | 317.0
- C-S: C[S] + [CH2]c1cccs1 | 245.8
- C-C: [CH2]SC + [c]1cccs1 | 421.4
- C-H: [CH2]SCc1cccs1 + [H] | 394.7
- C-H: CS[CH]c1cccs1 + [H] | 345.4
- C-H: CSCc1[c]ccs1 + [H] | 483.1
- C-H: CSCc1c[c]cs1 + [H] | 482.3
- C-H: CSCc1cc[c]s1 + [H] | 491.6

CSCc1ccncc1:

- C-S: [CH3] + [S]Cc1ccncc1 | 314.8
- C-S: C[S] + [CH2]c1ccncc1 | 260.1
- C-C: [CH2]SC + [c]1ccncc1 | 399.1
- C-H: [CH2]SCc1ccncc1 + [H] | 395.4
- C-H: CS[CH]c1ccncc1 + [H] | 349.0
- C-H: CSCc1[c]cncc1 + [H] | 476.1
- C-H: CSCc1c[c]ncc1 + [H] | 448.4

C[Si](C)(C)CSCCCl:

- C-Si: [CH3] + C[Si](C)CSCCCl | 388.6
- C-Si: C[Si](C)C + [CH2]SCCCl | 353.8
- C-S: [CH2][Si](C)(C)C + [S]CCCl | 305.0
- C-S: C[Si](C)(C)C[S] + [CH2]CCl | 295.4
- C-C: [CH2]SC[Si](C)(C)C + [CH2]Cl | 340.4
- C-Cl: [CH2]CSC[Si](C)(C)C + [Cl] | 351.7
- C-H: [CH2][Si](C)(C)CSCCCl + [H] | 423.6
- C-H: C[Si](C)(C)[CH]SCCCl + [H] | 373.7
- C-H: C[Si](C)(C)CS[CH]CCl + [H] | 382.2
- C-H: C[Si](C)(C)CSC[CH]Cl + [H] | 404.9

C[Si](C)(C)CSCc1ccc(F)cc1:

- C-Si: [CH3] + C[Si](C)CSCc1ccc(F)cc1 | 388.5
- C-Si: C[Si](C)C + [CH2]SCc1ccc(F)cc1 | 357.3
- C-S: [CH2][Si](C)(C)C + Fc1ccc(C[S])cc1 | 312.2
- C-S: C[Si](C)(C)C[S] + [CH2]c1ccc(F)cc1 | 250.7
- C-C: [CH2]SC[Si](C)(C)C + Fc1cc[c]cc1 | 406.6
- C-F: C[Si](C)(C)CSCc1cc[c]cc1 + [F] | 529.7
- C-H: [CH2][Si](C)(C)CSCc1ccc(F)cc1 + [H] | 424.6
- C-H: C[Si](C)(C)[CH]SCc1ccc(F)cc1 + [H] | 375.9
- C-H: C[Si](C)(C)CS[CH]c1ccc(F)cc1 + [H] | 353.1
- C-H: C[Si](C)(C)CSCc1[c]cc(F)cc1 + [H] | 474.9
- C-H: C[Si](C)(C)CSCc1c[c]c(F)cc1 + [H] | 481.3

C[Si](C)(C)CSCc1cccs1:

- C-Si: [CH3] + C[Si](C)CSCc1cccs1 | 388.1
- C-Si: C[Si](C)C + [CH2]SCc1cccs1 | 357.9
- C-S: [CH2][Si](C)(C)C + [S]Cc1cccs1 | 315.2
- C-S: C[Si](C)(C)C[S] + [CH2]c1cccs1 | 239.1
- C-C: [CH2]SC[Si](C)(C)C + [c]1cccs1 | 424.6
- C-H: [CH2][Si](C)(C)CSCc1cccs1 + [H] | 424.9
- C-H: C[Si](C)(C)[CH]SCc1cccs1 + [H] | 376.0
- C-H: C[Si](C)(C)CS[CH]c1cccs1 + [H] | 347.1
- C-H: C[Si](C)(C)CSCc1[c]ccs1 + [H] | 483.1
- C-H: C[Si](C)(C)CSCc1c[c]cs1 + [H] | 481.9
- C-H: C[Si](C)(C)CSCc1cc[c]s1 + [H] | 491.4

Cc1ccc(CSCC(C)C)cc1:

- C-C: [CH3] + CC(C)CSCc1cc[c]cc1 | 432.8
- C-C: Cc1cc[c]cc1 + [CH2]SCC(C)C | 403.9
- C-S: [CH2]c1ccc(C)cc1 + CC(C)C[S] | 261.1
- C-S: Cc1ccc(C[S])cc1 + [CH2]C(C)C | 318.1
- C-C: [CH2]SCc1ccc(C)cc1 + C[CH]C | 342.0
- C-C: C[CH]CSCc1ccc(C)cc1 + [CH3] | 367.5
- C-H: [CH2]c1ccc(CSCC(C)C)cc1 + [H] | 373.3
- C-H: Cc1[c]cc(CSCC(C)C)cc1 + [H] | 470.7
- C-H: Cc1c[c]c(CSCC(C)C)cc1 + [H] | 470.7
- C-H: Cc1ccc([CH]SCC(C)C)cc1 + [H] | 351.0
- C-H: Cc1ccc(CS[CH]C(C)C)cc1 + [H] | 393.8
- C-H: C[C](C)CSCc1ccc(C)cc1 + [H] | 400.7
- C-H: [CH2]C(C)CSCc1ccc(C)cc1 + [H] | 425.7

Cc1ccc(CSCc2ccc(C#N)cc2)cc1:

- C-C: [CH3] + N#Cc1ccc(CSCc2cc[c]cc2)cc1 | 434.8
- C-C: Cc1cc[c]cc1 + [CH2]SCc1ccc(C#N)cc1 | 413.2
- C-S: [CH2]c1ccc(C)cc1 + N#Cc1ccc(C[S])cc1 | 274.3
- C-S: Cc1ccc(C[S])cc1 + [CH2]c1ccc(C#N)cc1 | 270.0
- C-C: [CH2]SCc1ccc(C)cc1 + N#Cc1cc[c]cc1 | 413.1
- C-C: Cc1ccc(CSCc2cc[c]cc2)cc1 + [C]#N | 563.0
- C-H: [CH2]c1ccc(CSCc2ccc(C#N)cc2)cc1 + [H] | 375.1
- C-H: Cc1[c]cc(CSCc2ccc(C#N)cc2)cc1 + [H] | 471.9
- C-H: Cc1c[c]c(CSCc2ccc(C#N)cc2)cc1 + [H] | 472.7
- C-H: Cc1ccc([CH]SCc2ccc(C#N)cc2)cc1 + [H] | 361.2
- C-H: Cc1ccc(CS[CH]c2ccc(C#N)cc2)cc1 + [H] | 351.6
- C-H: Cc1ccc(CSCc2[c]cc(C#N)cc2)cc1 + [H] | 475.7
- C-H: Cc1ccc(CSCc2c[c]c(C#N)cc2)cc1 + [H] | 478.2

Cc1ccc(CSCc2cccs2)cc1:

- C-C: [CH3] + [c]1ccc(CSCc2cccs2)cc1 | 432.7
- C-C: Cc1cc[c]cc1 + [CH2]SCc1cccs1 | 410.7
- C-S: [CH2]c1ccc(C)cc1 + [S]Cc1cccs1 | 274.5
- C-S: Cc1ccc(C[S])cc1 + [CH2]c1cccs1 | 259.9
- C-C: [CH2]SCc1ccc(C)cc1 + [c]1cccs1 | 429.4
- C-H: [CH2]c1ccc(CSCc2cccs2)cc1 + [H] | 373.2
- C-H: Cc1[c]cc(CSCc2cccs2)cc1 + [H] | 470.5
- C-H: Cc1c[c]c(CSCc2cccs2)cc1 + [H] | 472.2
- C-H: Cc1ccc([CH]SCc2cccs2)cc1 + [H] | 364.9
- C-H: Cc1ccc(CS[CH]c2cccs2)cc1 + [H] | 350.6
- C-H: Cc1ccc(CSCc2[c]ccs2)cc1 + [H] | 483.6
- C-H: Cc1ccc(CSCc2c[c]cs2)cc1 + [H] | 481.7
- C-H: Cc1ccc(CSCc2cc[c]s2)cc1 + [H] | 491.3